# Bonds broken and formed, computed (isolated molecules, 298.15 K, bond dissociation enthalpies in kJ/mol, ±2 kJ/mol)

CCc1ccno1 + chloromethane, CCl → CCc1cc(C)no1 + hydrogen chloride, Cl; broken C-H in CCc1ccno1 486.9, C-Cl in chloromethane, CCl 349.7; formed C-C in CCc1cc(C)no1 454.2, H-Cl in hydrogen chloride, Cl 431.1; ΔH 836.6 - 885.3 = -48.7 kJ/mol

CCc1ccon1 + hydrogen chloride, Cl → CC(Cl)c1ccon1 + hydrogen, [H][H]; broken C-H in CCc1ccon1 376.8, Cl-H in hydrogen chloride, Cl 431.1; formed C-Cl in CC(Cl)c1ccon1 308.6, H-H in hydrogen, [H][H] 435.4; ΔH 807.9 - 744.0 = 63.9 kJ/mol

CN(C)c1ccon1 + water, O → Oc1ccon1 + dimethylamine, CNC; broken C-N in CN(C)c1ccon1 429.0, O-H in water, O 496.4; formed C-O in Oc1ccon1 490.8, N-H in dimethylamine, CNC 392.6; ΔH 925.4 - 883.4 = 42.0 kJ/mol

COC(=O)c1ccno1 + hydrogen sulfide, S → COC(=O)c1cc(S)no1 + hydrogen, [H][H]; broken C-H in COC(=O)c1ccno1 492.0, S-H in hydrogen sulfide, S 380.5; formed C-S in COC(=O)c1cc(S)no1 386.2, H-H in hydrogen, [H][H] 435.4; ΔH 872.5 - 821.6 = 50.9 kJ/mol